Bond dissociation enthalpies (computed, isolated molecules, 298.15 K, machine-learned potential, ±2 kJ/mol)

CC(=O)c1cccc(Br)c1:

bond: radicals formed, bond dissociation enthalpy (kJ/mol)
C-H: CC(=O)c1cc[c]c(Br)c1 + [H], 478
C-H: CC(=O)c1[c]c(Br)ccc1 + [H], 473
C-H: CC(=O)c1c[c]cc(Br)c1 + [H], 472
C-H: CC(=O)c1[c]ccc(Br)c1 + [H], 471
C-C: C[C]=O + Brc1c[c]ccc1, 408
C-H: [CH2]C(=O)c1cccc(Br)c1 + [H], 405
C-C: [CH3] + O=[C]c1cccc(Br)c1, 357
C-Br: CC(=O)c1c[c]ccc1 + [Br], 342

CP(CCSc1ccncc1)c1cccnn1:

C-H: CP(CCSc1[c]cncc1)c1cccnn1 + [H], 476
C-H: CP(CCSc1ccncc1)c1c[c]cnn1 + [H], 466
C-H: CP(CCSc1ccncc1)c1[c]ccnn1 + [H], 463
C-H: CP(CCSc1ccncc1)c1cc[c]nn1 + [H], 456
C-H: CP(CCSc1c[c]ncc1)c1cccnn1 + [H], 449
C-H: [CH2]P(CCSc1ccncc1)c1cccnn1 + [H], 410
C-H: CP([CH]CSc1ccncc1)c1cccnn1 + [H], 408
C-H: CP(C[CH]Sc1ccncc1)c1cccnn1 + [H], 395
C-S: CP(CC[S])c1cccnn1 + [c]1ccncc1, 367
C-P: C[P]CCSc1ccncc1 + [c]1cccnn1, 356
C-C: [CH2]P(C)c1cccnn1 + [CH2]Sc1ccncc1, 340
C-P: C[P]c1cccnn1 + [CH2]CSc1ccncc1, 302
C-S: [CH2]CP(C)c1cccnn1 + [S]c1ccncc1, 302
C-P: [CH3] + c1cnnc([P]CCSc2ccncc2)c1, 299

N#Cc1ccc(C(=O)O)nn1:

C-C: [C]#N + O=C(O)c1cc[c]nn1, 523
C-H: N#Cc1c[c]c(C(=O)O)nn1 + [H], 483
C-H: N#Cc1[c]cc(C(=O)O)nn1 + [H], 477
O-H: N#Cc1ccc(C([O])=O)nn1 + [H], 477
C-O: N#Cc1ccc([C]=O)nn1 + [OH], 473
C-C: N#Cc1cc[c]nn1 + O=[C]O, 428